# Reaction energies (computed, gas phase, 298.15 K, machine-learned potential, ±0.7 kcal/mol)

reaction,heat of reaction (kcal/mol),ΔG (kcal/mol),log10 K
CC(C)N1CCC(CCCl)CC1=O + Cl (hydrogen chloride) ⇌ CCC1CCN(C(C)C)C(=O)C1 + ClCl (chlorine),28.5,27.7,-20.3
CCC1CC(=O)N(C(C)C)CC1Cl + Cl (hydrogen chloride) ⇌ CCC1CCN(C(C)C)C(=O)C1 + ClCl (chlorine),30.8,30.1,-22.1
CC (ethane) + CC1CCN(C(C)C)C(=O)C1 ⇌ CCC1CCN(C(C)C)C(=O)C1 + C (methane),-2.4,-1.4,1.1
CC (ethane) + CC1CCN(C)C(=O)C1 ⇌ CCC1CCN(C)C(=O)C1 + C (methane),-2.3,-1.5,1.1
CCC1CC(=O)N(C)C(Cl)C1 + Cl (hydrogen chloride) ⇌ CCC1CCN(C)C(=O)C1 + ClCl (chlorine),33.7,32.9,-24.1
CCC1CCN(CCl)C(=O)C1 + Cl (hydrogen chloride) ⇌ CCC1CCN(C)C(=O)C1 + ClCl (chlorine),30.7,29.6,-21.7
CC (ethane) + CC1CCN(C2CC2)C(=O)C1 ⇌ CCC1CCN(C2CC2)C(=O)C1 + C (methane),-2.3,-1.4,1.0
CCC1CC(=O)N(C2CC2)C(Cl)C1 + Cl (hydrogen chloride) ⇌ CCC1CCN(C2CC2)C(=O)C1 + ClCl (chlorine),32.9,32.2,-23.6
CCCN1CCC(CC)CC1=O ⇌ CCC1CCN(C2CC2)C(=O)C1 + [H][H] (hydrogen),37.9,30.4,-22.3
CCC1CCN(C(C)C)C(=O)C1 ⇌ CCC1CCN(C2CC2)C(=O)C1 + [H][H] (hydrogen),39.1,31.1,-22.8
CCC1CCN(C2CC2Cl)C(=O)C1 + Cl (hydrogen chloride) ⇌ CCC1CCN(C2CC2)C(=O)C1 + ClCl (chlorine),28.0,27.5,-20.2
CC(Cl)C1CCN(C=O)C(=O)C1 + Cl (hydrogen chloride) ⇌ CCC1CCN(C=O)C(=O)C1 + ClCl (chlorine),31.1,30.2,-22.1
CCC1CC(=O)N(C=O)C(Cl)C1 + Cl (hydrogen chloride) ⇌ CCC1CCN(C=O)C(=O)C1 + ClCl (chlorine),28.5,27.6,-20.2
CCC1CCN(C(=O)O)C(=O)C1 + O (water) ⇌ CCC1CCN(C=O)C(=O)C1 + OO (hydrogen peroxide),84.9,82.9,-60.8
CC (ethane) + CC1CCN(C=O)C(=O)C1 ⇌ CCC1CCN(C=O)C(=O)C1 + C (methane),-2.3,-1.4,1.1
CCC1CCN(CC)C(=O)C1Cl + Cl (hydrogen chloride) ⇌ CCC1CCN(CC)C(=O)C1 + ClCl (chlorine),27.8,26.9,-19.7
CCC1CCN(C(C)Cl)C(=O)C1 + Cl (hydrogen chloride) ⇌ CCC1CCN(CC)C(=O)C1 + ClCl (chlorine),31.6,30.7,-22.5
CC (ethane) + CCN1CCC(C)CC1=O ⇌ CCC1CCN(CC)C(=O)C1 + C (methane),-2.3,-1.4,1.0
CCC1CCN(Cc2ccc(Cl)cc2)C(=O)C1 + Cl (hydrogen chloride) ⇌ CCC1CCN(Cc2ccccc2)C(=O)C1 + ClCl (chlorine),29.5,28.9,-21.2
CC (ethane) + CC1CCN(Cc2ccccc2)C(=O)C1 ⇌ CCC1CCN(Cc2ccccc2)C(=O)C1 + C (methane),-2.3,-1.3,1.0
CCC1CCN(Cc2ccccc2[N+](=O)[O-])C(=O)C1 + O (water) ⇌ CCC1CCN(Cc2ccccc2)C(=O)C1 + O[N+](=O)[O-] (nitric acid),28.4,26.2,-19.2
CCC1CCN(Cc2cccc(Cl)c2)C(=O)C1 + Cl (hydrogen chloride) ⇌ CCC1CCN(Cc2ccccc2)C(=O)C1 + ClCl (chlorine),29.6,28.9,-21.2
CCC1CCN(Cc2ccccc2)C(=O)C1Cl + Cl (hydrogen chloride) ⇌ CCC1CCN(Cc2ccccc2)C(=O)C1 + ClCl (chlorine),27.7,26.7,-19.6
O=C1CC(CCCl)CCN1Cc1ccccc1 + Cl (hydrogen chloride) ⇌ CCC1CCN(Cc2ccccc2)C(=O)C1 + ClCl (chlorine),28.1,27.6,-20.3
CCC1CCN(Cc2ccc([N+](=O)[O-])cc2)C(=O)C1 + O (water) ⇌ CCC1CCN(Cc2ccccc2)C(=O)C1 + O[N+](=O)[O-] (nitric acid),30.8,29.3,-21.5